Proton affinities, calculated (isolated molecules, 298.15 K, machine-learned potential, ±2 kJ/mol)

**CS(=O)(=O)CSCS**

ion formed: atom; proton affinity (kJ/mol)
CS(=O)(=[OH+])CSCS: O; 830.2
CS(=O)(=O)CSC[SH2+]: S; 817.2
CS(=O)(=O)C[SH+]CS: S; 801.2

**CS(=O)(=O)CSC[N+](=O)[O-]**

CS(=O)(=[OH+])CSC[N+](=O)[O-]: O; 812.6
CS(=O)(=O)C[SH+]C[N+](=O)[O-]: S; 751.3

**CS(=O)(=O)CSCc1ccccc1**

CS(=O)(=[OH+])CSCc1ccccc1: O; 836.8
CS(=O)(=O)C[SH+]Cc1ccccc1: S; 827.1